## Calculated conformers (gas phase, atoms numbered as in the SMILES, hydrogens last, machine-learned potential, ±0.1 kcal/mol)

### CSc1cc(C=O)ccc1Cc1ccccc1

{"conformer": "1", "shape": "C1-S2-C3-C4 -6°; C4-C5-C6-O7 1°; C9-C10-C11-C12 -104°; C10-C11-C12-C13 49°", "energy_above_the_lowest_kcal_per_mol": 0.00}
{"conformer": "2", "shape": "C1-S2-C3-C4 82°; C4-C5-C6-O7 -179°; C9-C10-C11-C12 -107°; C10-C11-C12-C13 49°", "energy_above_the_lowest_kcal_per_mol": 0.47}
{"conformer": "3", "shape": "C1-S2-C3-C4 -81°; C4-C5-C6-O7 1°; C9-C10-C11-C12 107°; C10-C11-C12-C13 132°", "energy_above_the_lowest_kcal_per_mol": 0.69}
{"conformer": "4", "shape": "C1-S2-C3-C4 109°; C4-C5-C6-O7 -179°; C9-C10-C11-C12 45°; C10-C11-C12-C13 -116°", "energy_above_the_lowest_kcal_per_mol": 2.07}

### CSc1cc(Cl)ccc1S

{"conformer": "1", "shape": "C1-S2-C3-C4 -105°; C8-C9-S10-H17 -167°", "energy_above_the_lowest_kcal_per_mol": 0.00}
{"conformer": "2", "shape": "C1-S2-C3-C4 102°; C8-C9-S10-H17 -7°", "energy_above_the_lowest_kcal_per_mol": 0.79}

### CSc1cc(F)ccc1C(C)=O

{"conformer": "1", "shape": "C1-S2-C3-C4 -117°; C8-C9-C10-C11 -135°", "energy_above_the_lowest_kcal_per_mol": 0.00}
{"conformer": "2", "shape": "C1-S2-C3-C4 63°; C8-C9-C10-C11 -138°", "energy_above_the_lowest_kcal_per_mol": 0.64}

### CSc1cc(S)ccc1C(C)C

{"conformer": "1", "shape": "C1-S2-C3-C4 106°; C4-C5-S6-H17 -1°; C8-C9-C10-C11 -60°", "energy_above_the_lowest_kcal_per_mol": 0.00}
{"conformer": "2", "shape": "C1-S2-C3-C4 103°; C4-C5-S6-H17 -170°; C8-C9-C10-C11 -53°", "energy_above_the_lowest_kcal_per_mol": 0.20}
{"conformer": "3", "shape": "C1-S2-C3-C4 -75°; C4-C5-S6-H17 -4°; C8-C9-C10-C11 -116°", "energy_above_the_lowest_kcal_per_mol": 1.83}
{"conformer": "4", "shape": "C1-S2-C3-C4 74°; C4-C5-S6-H17 -178°; C8-C9-C10-C11 116°", "energy_above_the_lowest_kcal_per_mol": 1.90}

### CSc1ccc(C(=O)O)cc1C=O

{"conformer": "1", "shape": "C1-S2-C3-C4 1°; C5-C6-C7-O8 0°; C6-C7-O9-H19 -180°; C10-C11-C12-O13 0°", "energy_above_the_lowest_kcal_per_mol": 0.00}
{"conformer": "2", "shape": "C1-S2-C3-C4 -127°; C5-C6-C7-O8 179°; C6-C7-O9-H19 180°; C10-C11-C12-O13 -174°", "energy_above_the_lowest_kcal_per_mol": 2.96}
{"conformer": "3", "shape": "C1-S2-C3-C4 -127°; C5-C6-C7-O8 -2°; C6-C7-O9-H19 180°; C10-C11-C12-O13 -174°", "energy_above_the_lowest_kcal_per_mol": 3.02}
{"conformer": "4", "shape": "C1-S2-C3-C4 0°; C5-C6-C7-O8 10°; C6-C7-O9-H19 4°; C10-C11-C12-O13 -1°", "energy_above_the_lowest_kcal_per_mol": 5.52}
{"conformer": "5", "shape": "C1-S2-C3-C4 -112°; C5-C6-C7-O8 157°; C6-C7-O9-H19 -8°; C10-C11-C12-O13 12°", "energy_above_the_lowest_kcal_per_mol": 8.63}

### CSc1ccc(C(C)=O)cc1C(C)=O

{"conformer": "1", "shape": "C1-S2-C3-C4 -118°; C5-C6-C7-C8 179°; C10-C11-C12-C13 -133°", "energy_above_the_lowest_kcal_per_mol": 0.00}
{"conformer": "2", "shape": "C1-S2-C3-C4 -60°; C5-C6-C7-C8 -177°; C10-C11-C12-C13 135°", "energy_above_the_lowest_kcal_per_mol": 0.52}
{"conformer": "3", "shape": "C1-S2-C3-C4 -113°; C5-C6-C7-C8 1°; C10-C11-C12-C13 -118°", "energy_above_the_lowest_kcal_per_mol": 0.90}